Reaction enthalpies from bond strengths (computed, gas phase, 298.15 K, bond dissociation enthalpies in kcal/mol, ±0.5 kcal/mol)

CC(C)(C)c1ccnc(C=O)n1 + F -> CC(C)(C)c1ccnc(F)n1 + C=O
Broken: C-C in CC(C)(C)c1ccnc(C=O)n1 91.4, F-H in F 136.3
Formed: C-F in CC(C)(C)c1ccnc(F)n1 128.5, C-H in C=O 88.1
ΔH = 227.7 - 216.6 = 11.1 kcal/mol

CC(C)(C)c1ccnc(Cl)n1 + C -> CC + CC(C)c1ccnc(Cl)n1
Broken: C-C in CC(C)(C)c1ccnc(Cl)n1 75.1, C-H in C 104.7
Formed: C-C in CC 90.0, C-H in CC(C)c1ccnc(Cl)n1 86.1
ΔH = 179.8 - 176.1 = 3.7 kcal/mol

CC(C)(C)c1ccnc(O)n1 + [H][H] -> O + CC(C)(C)c1ccncn1
Broken: O-C in CC(C)(C)c1ccnc(O)n1 117.7, H-H in [H][H] 104.1
Formed: O-H in O 118.6, C-H in CC(C)(C)c1ccncn1 107.4
ΔH = 221.8 - 226.0 = -4.2 kcal/mol